Bonds broken and formed (computed, isolated molecules, 298.15 K, bond dissociation enthalpies in kJ/mol, machine-learned potential, ±2 kJ/mol)

NCCSCC(N)=O + C → CCC(N)=O + NCCS; broken C-S in NCCSCC(N)=O 299, C-H in C 438; formed C-C in CCC(N)=O 362, S-H in NCCS 364; ΔH 737 - 726 = 11 kJ/mol

NCCSCC=O + [H][H] → C=O + CSCCN; broken C-C in NCCSCC=O 316, H-H in [H][H] 435; formed C-H in C=O 368, C-H in CSCCN 392; ΔH 751 - 760 = -9 kJ/mol

NCCSCc1ccccc1 + CCl → C + NCCSCc1ccc(Cl)cc1; broken H-C in NCCSCc1ccccc1 473, C-Cl in CCl 350; formed H-C in C 438, C-Cl in NCCSCc1ccc(Cl)cc1 406; ΔH 823 - 844 = -21 kJ/mol